Reaction enthalpies from bond strengths (computed, gas phase, 298.15 K, bond dissociation enthalpies in kJ/mol, from a machine-learned potential, ±3 kJ/mol)

Cc1ccc(C(C(N)=O)c2ccccc2)cc1 + F -> NC(=O)C(F)c1ccccc1 + Cc1ccccc1; broken C-C in Cc1ccc(C(C(N)=O)c2ccccc2)cc1 375, F-H in F 570; formed C-F in NC(=O)C(F)c1ccccc1 420, C-H in Cc1ccccc1 472; ΔH 945 - 892 = 53 kJ/mol

ClC(c1ccccc1)C1CO1 + C -> CC(c1ccccc1)C1CO1 + Cl; broken C-Cl in ClC(c1ccccc1)C1CO1 296, C-H in C 438; formed C-C in CC(c1ccccc1)C1CO1 321, Cl-H in Cl 431; ΔH 734 - 752 = -18 kJ/mol